Conformers, calculated (gas phase, atoms numbered as in the SMILES, hydrogens last, ±0.1 kcal/mol)

CC(=O)C(=C=O)CO

| conformer | shape | relative energy (kcal/mol) |
| --- | --- | --- |
| 1 | C1-C2-C4-C5 -5°; C2-C4-C7-O8 62°; C4-C7-O8-H14 -63°; hydrogen bond O8-H···O3 2.22 Å | 0.00 |
| 2 | C1-C2-C4-C5 2°; C2-C4-C7-O8 -179°; C4-C7-O8-H14 -180° | 3.06 |
| 3 | C1-C2-C4-C5 176°; C2-C4-C7-O8 -68°; C4-C7-O8-H14 -58° | 3.44 |
| 4 | C1-C2-C4-C5 179°; C2-C4-C7-O8 74°; C4-C7-O8-H14 -176° | 4.48 |

CC(=O)CC(=C=O)CC#N

| conformer | shape | relative energy (kcal/mol) |
| --- | --- | --- |
| 1 | C1-C2-C4-C5 172°; C2-C4-C5-C6 120°; C4-C5-C8-C9 -54° | 0.00 |
| 2 | C1-C2-C4-C5 -177°; C2-C4-C5-C6 -118°; C4-C5-C8-C9 55° | 0.02 |

CC(=O)CC(=C=O)CCC(=O)O

| conformer | shape | relative energy (kcal/mol) |
| --- | --- | --- |
| 1 | C1-C2-C4-C5 166°; C2-C4-C5-C6 100°; C4-C5-C8-C9 72°; C5-C8-C9-C10 -78°; C8-C9-C10-O11 -5° | 0.00 |
| 2 | C1-C2-C4-C5 -55°; C2-C4-C5-C6 116°; C4-C5-C8-C9 172°; C5-C8-C9-C10 -71°; C8-C9-C10-O11 -13° | 1.53 |
| 3 | C1-C2-C4-C5 -77°; C2-C4-C5-C6 114°; C4-C5-C8-C9 84°; C5-C8-C9-C10 55°; C8-C9-C10-O11 -125° | 1.69 |
| 4 | C1-C2-C4-C5 177°; C2-C4-C5-C6 117°; C4-C5-C8-C9 118°; C5-C8-C9-C10 -177°; C8-C9-C10-O11 6° | 2.84 |

CC(=O)CC(=C=O)C[SiH3]

| conformer | shape | relative energy (kcal/mol) |
| --- | --- | --- |
| 1 | C1-C2-C4-C5 87°; C2-C4-C5-C6 -110°; C4-C5-C8-Si9 80° | 0.00 |
| 2 | C1-C2-C4-C5 166°; C2-C4-C5-C6 122°; C4-C5-C8-Si9 -52° | 0.24 |
| 3 | C1-C2-C4-C5 -85°; C2-C4-C5-C6 117°; C4-C5-C8-Si9 113° | 0.46 |
| 4 | C1-C2-C4-C5 -171°; C2-C4-C5-C6 -113°; C4-C5-C8-Si9 179° | 0.66 |